## Conformers, computed (gas phase, atoms numbered as in the SMILES, hydrogens last, machine-learned potential, ±0.004 eV)

### CN(C)[C@H]1CC[C@]23CCCC[C@H]2NCO[C@@H]3C1

conformer: shape, relative energy (eV)
- 1: C1-N2-C4-C5 168°, 0.000
- 2: C1-N2-C4-C5 -73°, 0.004
- 3: C1-N2-C4-C5 179°, 0.172
- 4: C1-N2-C4-C5 47°, 0.284
- 5: C1-N2-C4-C5 161°, 0.287

### NC(=O)c1ccc(C(N)=O)[nH]1

- 1: H12-N1-C2-O3 170°; N1-C2-C4-C5 0°; C6-C7-C8-N9 0°; C7-C8-N9-H16 -172°, 0.000
- 2: H12-N1-C2-O3 -6°; N1-C2-C4-C5 -1°; C6-C7-C8-N9 163°; C7-C8-N9-H16 -30°, 0.132

### COCC[C@H](C)NC(C)=O

- 1: C1-O2-C3-C4 179°; O2-C3-C4-C5 62°; C3-C4-C5-C6 55°; C4-C5-N7-C8 -153°; C5-N7-C8-C9 -176°; hydrogen bond N7-H···O2 2.09 Å, 0.000
- 2: C1-O2-C3-C4 -180°; O2-C3-C4-C5 -78°; C3-C4-C5-C6 178°; C4-C5-N7-C8 -162°; C5-N7-C8-C9 173°; hydrogen bond N7-H···O2 2.07 Å, 0.027
- 3: C1-O2-C3-C4 -85°; O2-C3-C4-C5 -78°; C3-C4-C5-C6 174°; C4-C5-N7-C8 -163°; C5-N7-C8-C9 175°; hydrogen bond N7-H···O2 2.05 Å, 0.080
- 4: C1-O2-C3-C4 179°; O2-C3-C4-C5 54°; C3-C4-C5-C6 176°; C4-C5-N7-C8 60°; C5-N7-C8-C9 180°, 0.080
- 5: C1-O2-C3-C4 -180°; O2-C3-C4-C5 55°; C3-C4-C5-C6 175°; C4-C5-N7-C8 58°; C5-N7-C8-C9 -175°, 0.082

### CC(C)c1cccc(N)c1CCO

- 1: C1-C2-C4-C5 39°; C7-C8-N9-H24 -138°; C8-C10-C11-C12 -91°; C10-C11-C12-O13 69°; C11-C12-O13-H30 -170°; hydrogen bond N9-H···O13 2.08 Å, 0.000
- 2: C1-C2-C4-C5 -93°; C7-C8-N9-H24 144°; C8-C10-C11-C12 -84°; C10-C11-C12-O13 76°; C11-C12-O13-H30 -39°, 0.034
- 3: C1-C2-C4-C5 54°; C7-C8-N9-H24 -19°; C8-C10-C11-C12 -91°; C10-C11-C12-O13 177°; C11-C12-O13-H30 176°, 0.086
- 4: C1-C2-C4-C5 -104°; C7-C8-N9-H24 -12°; C8-C10-C11-C12 -85°; C10-C11-C12-O13 57°; C11-C12-O13-H30 -73°; hydrogen bond N9-H···O13 2.12 Å, 0.097
- 5: C1-C2-C4-C5 -71°; C7-C8-N9-H24 148°; C8-C10-C11-C12 -81°; C10-C11-C12-O13 -70°; C11-C12-O13-H30 167°, 0.114

### OC(O)(c1cnnc2ccccc12)C(F)F

- 1: H17-O1-C2-O3 -64°; O1-C2-O3-H18 -60°; O1-C2-C4-C5 -12°; O1-C2-C14-F15 -51°, 0.000
- 2: H17-O1-C2-O3 -61°; O1-C2-O3-H18 -57°; O1-C2-C4-C5 144°; O1-C2-C14-F15 68°, 0.003
- 3: H17-O1-C2-O3 -57°; O1-C2-O3-H18 -64°; O1-C2-C4-C5 -18°; O1-C2-C14-F15 -175°, 0.032
- 4: H17-O1-C2-O3 -86°; O1-C2-O3-H18 52°; O1-C2-C4-C5 -14°; O1-C2-C14-F15 59°, 0.075
- 5: H17-O1-C2-O3 -71°; O1-C2-O3-H18 66°; O1-C2-C4-C5 141°; O1-C2-C14-F15 -59°, 0.086

### C#Cc1cc(CC)cc(N(C)CC(C)(C)C)c1

- 1: C4-C5-C6-C7 -98°; C8-C9-N10-C11 173°; C9-N10-C12-C13 -110°; N10-C12-C13-C14 -177°, 0.000
- 2: C4-C5-C6-C7 92°; C8-C9-N10-C11 -6°; C9-N10-C12-C13 -114°; N10-C12-C13-C14 -58°, 0.004
- 3: C4-C5-C6-C7 -90°; C8-C9-N10-C11 -8°; C9-N10-C12-C13 -111°; N10-C12-C13-C14 -58°, 0.004
- 4: C4-C5-C6-C7 -176°; C8-C9-N10-C11 176°; C9-N10-C12-C13 -114°; N10-C12-C13-C14 -58°, 0.029